Geometry, computed (gas phase, Å, at the energy minimum)

50
C15H26F2N2O4S
H -1.66 1.09 5.27
C 1.78 2.45 0.24
C -0.82 -4.31 -1.54
O -0.01 -2.71 -3.04
H -0.00 -4.62 -0.88
H 2.05 3.42 -0.17
H -1.71 2.81 5.66
H -1.74 -2.40 -1.97
H 0.51 4.99 0.14
H 0.11 5.12 1.87
H -0.88 2.17 -1.24
C -0.74 -2.81 -1.82
H -0.55 -2.09 0.18
F 0.05 1.61 -2.91
S 1.83 0.53 2.81
H 0.36 2.23 4.38
F 0.42 3.51 -1.92
H -1.76 -4.59 -1.06
C -0.65 -4.95 -2.94
H -1.52 -5.56 -3.20
H 0.62 -6.57 -2.13
C 0.75 0.22 -0.22
C 0.11 2.20 -1.68
N -0.12 0.39 0.94
O 1.40 -5.84 -3.83
C -0.21 4.71 0.91
O -0.37 3.30 1.00
O -0.72 1.37 2.84
H 1.19 -0.62 3.04
C -0.02 -2.01 -0.77
C 0.55 -5.86 -2.98
N 0.02 -0.61 -1.16
H -1.03 0.71 0.64
H -1.18 5.11 0.64
C -1.74 2.08 4.85
H 0.98 -2.43 -0.63
H 1.66 -0.27 0.15
H 1.31 3.22 2.20
H -0.69 3.34 3.46
H 2.70 1.99 0.61
C 1.21 1.54 -0.86
H 2.01 1.32 -1.57
C 0.36 1.28 1.97
H -2.70 2.17 4.34
C -0.61 2.34 3.88
C -0.51 -3.74 -3.87
H 0.19 -3.91 -4.67
H -1.49 -3.46 -4.28
C 0.81 2.64 1.41
H 0.42 -0.53 -2.09
SMILES: CCO[C@@]1(S)N[C@@H](NC[C@@H]2C[C@H](C=O)CO2)[C@@H](C(F)F)C[C@H]1OC

50
C15H26F2N2O4S
C 0.01 -3.24 0.80
C -0.97 -0.93 1.11
H 1.71 2.14 -3.67
H 0.98 4.67 -2.24
F 2.33 -4.68 -0.05
H 0.23 -4.16 1.33
H 1.64 -0.09 -2.66
O -1.94 -2.94 2.12
H 2.78 3.20 -2.76
H 1.98 -2.42 1.14
H -1.56 -2.98 4.15
C 0.65 3.69 -2.56
C -2.40 1.89 2.97
H -1.28 2.97 -1.72
H 0.12 0.49 0.18
C 1.29 -2.59 0.30
H -0.64 -3.47 -0.04
H 2.72 -0.23 0.07
H 3.24 0.48 -2.20
H -0.10 3.53 -0.52
H 0.42 -1.40 -1.26
H -0.61 1.72 1.78
S -2.19 -1.04 -0.28
H -2.11 1.38 0.89
H -2.51 2.96 2.81
H -3.04 -1.83 0.39
H -3.39 1.44 3.02
C 1.66 1.74 -1.57
O -0.24 4.88 -4.45
H -1.90 1.73 3.92
C 2.22 0.35 -1.84
O -1.47 -0.12 2.14
N 2.25 -0.61 -0.75
H 2.94 -3.06 -1.05
C 2.02 -3.50 -0.66
C 1.82 2.70 -2.74
H -0.58 2.91 -4.22
N 0.29 -0.41 0.63
C 1.01 -1.24 -0.35
O 0.25 1.68 -1.37
C -0.73 -2.31 1.75
H -2.61 -1.65 3.60
C -1.60 1.26 1.85
H -0.12 -2.11 2.64
H 2.14 2.16 -0.67
C -0.22 3.01 -1.47
F 1.23 -3.80 -1.73
C -0.12 3.85 -3.84
C -2.35 -2.69 3.45
H -3.22 -3.32 3.62
SMILES: CCO[C@@]1(S)N[C@@H](NC[C@H]2C[C@@H](C=O)CO2)[C@H](C(F)F)C[C@@H]1OC

30
C8H14N2O5S
H 1.20 0.79 2.09
S -0.78 0.49 -2.47
H -2.96 -0.08 -1.61
H -2.88 -0.03 -3.38
H -1.55 1.16 2.57
H 2.87 -0.21 -0.33
O 1.03 0.61 -0.68
N 3.25 0.92 1.84
O -0.03 -2.75 -2.71
H -2.53 2.50 1.97
C 2.08 0.58 1.47
O 3.21 1.56 3.08
C -2.19 1.49 1.75
H 4.14 1.77 3.23
H -2.07 1.83 -0.38
H -3.06 0.84 1.71
H -0.55 2.09 0.48
N 0.74 -2.10 -2.01
C -0.17 -0.08 -0.86
C -2.37 -0.36 -2.48
C 1.26 -1.52 0.35
C -1.44 1.47 0.44
H 1.99 -2.32 0.25
H 0.77 -1.60 1.32
H -2.23 -1.43 -2.52
O -1.07 0.11 0.19
C 1.91 -0.14 0.18
H -0.68 -2.17 -0.50
C 0.19 -1.57 -0.73
O 1.90 -1.85 -2.28
SMILES: CCO[C@@]1(SC)O[C@@H](/C=N/O)C[C@@H]1[N+](=O)[O-]